## Geometry, computed (gas phase, Å, at the energy minimum)

25
C8H15NO
H -1.6898 1.5270 -2.1013
C 1.2266 -1.8144 0.6942
N 1.7653 -0.9528 1.6372
C 0.2955 -1.5338 -0.2285
C -0.4392 -0.2384 -0.4197
O -0.5572 0.5267 0.7902
H 0.3111 0.0615 -2.3594
H -1.5618 0.8371 2.4969
C -0.7005 1.8594 -1.7848
H 1.6670 -2.8028 0.6998
H -1.4571 -0.4632 -0.7574
H 1.2247 -0.1210 1.8074
C -2.2153 -0.9963 1.6765
C 1.5912 1.1492 -1.0364
H 0.0494 -2.3186 -0.9309
H 2.0875 -1.3967 2.4788
H -2.1306 -1.7491 0.9102
H 2.2428 0.3111 -0.7956
H -2.9169 -1.1548 2.4795
H 2.0529 1.7270 -1.8367
C -1.4785 0.1144 1.6967
H -0.2734 2.4612 -2.5865
C 0.2063 0.6784 -1.4619
H -0.8212 2.4976 -0.9101
H 1.5213 1.7911 -0.1582
SMILES: C=CO[C@H](/C=C\N)C(C)C

26
C9H15NO
H -0.2083 -1.1399 1.2394
H -0.1569 0.3532 -1.4036
C -1.8542 -1.4991 -0.1481
H 0.6006 2.4228 -1.7570
C 0.0248 0.2986 -0.3243
H 1.3337 0.9113 1.9574
H 0.2978 -2.0759 -1.6285
H -1.3739 -3.5380 0.4887
C 0.0921 -2.3141 -0.5840
C -0.4075 -1.0626 0.1690
H 0.9412 -2.8513 -0.1696
C -0.4165 1.8651 1.5969
C -0.7063 1.4120 0.3691
H 3.1953 1.2070 -0.6079
C 1.6525 2.2731 -1.5784
O 1.4491 0.3517 -0.1220
H -1.5535 1.8476 -0.1407
H -2.6062 -1.3633 0.6252
H -1.7372 -3.4787 -1.2442
H -2.2050 -1.0344 -1.0712
C 2.1347 1.3125 -0.7897
N 0.5850 1.3908 2.4309
H 2.3536 2.9444 -2.0481
H 0.9087 2.0455 3.1200
H -1.0271 2.6460 2.0297
C -1.3166 -2.9243 -0.4089
SMILES: C=CO[C@H](/C=C\N)C1CCC1

21
C7H11NO2
C 0.4341 2.4093 -1.7430
H 2.1621 -2.8801 -0.1079
C -0.2294 1.1155 -1.6115
O -0.9952 2.3032 -1.7561
H -1.3432 -0.0279 -0.2157
H 0.8390 2.8798 -0.8585
H 1.7205 -0.4297 -0.2239
H 0.8772 2.6815 -2.6921
C -0.5952 1.0448 1.9686
H -0.2568 0.4557 -2.4724
H 0.8895 -3.9274 0.1379
C -1.2097 -0.0620 2.3884
H -1.5357 -0.0999 3.4153
H -0.7152 -2.2951 -0.2542
H -0.4131 1.8754 2.6357
H -1.3895 -0.9208 1.7644
O -0.1237 1.3368 0.7344
C 0.3325 -2.0165 -0.2460
C -0.3288 0.3777 -0.2975
N 1.2037 -3.0946 -0.3287
C 0.6770 -0.7256 -0.2371
SMILES: C=CO[C@H](/C=C/N)[C@@H]1CO1

21
C7H11NO2
C -0.2570 0.0409 -0.4976
N 2.1762 0.3451 1.1643
C -0.8877 2.4919 0.1441
C 0.9720 -0.1299 1.6739
H 2.0660 1.1241 0.5325
O -1.3524 -0.6462 -1.0959
H -1.0400 -0.6583 1.4434
O 0.4773 2.3974 -0.2973
H 0.6710 -0.2609 -1.0018
H -2.0687 -2.3771 -1.8028
H -1.0472 2.1818 1.1672
H -1.4019 3.3839 -0.1868
C -0.1478 -2.7413 -0.9974
H -0.7257 1.6700 -1.8852
C -0.1549 -0.2664 0.9642
C -0.4873 1.4953 -0.8419
H 2.8714 0.5366 1.8634
H 0.7250 -2.3753 -0.4807
H 0.9934 -0.4488 2.7077
C -1.1944 -1.9774 -1.3102
H -0.1872 -3.7855 -1.2631
SMILES: C=CO[C@H](/C=C\N)[C@H]1CO1

19
C6H10ClNO
H -0.2413 -2.3544 1.3960
C 0.4681 -0.5151 0.5583
H -3.3001 0.7259 -0.5088
H -3.0801 0.2459 -2.0904
C 0.4526 -1.5612 1.6543
C 1.8308 1.3853 0.1209
H -1.3986 0.5291 1.1001
C -0.9166 -0.0183 0.2972
H 0.1652 -1.1108 2.6007
H 2.4752 2.0992 0.6139
H 0.8965 -0.9553 -0.3472
O 1.3184 0.5253 1.0321
H 0.9864 0.7385 -1.7244
C -1.5599 -0.2601 -0.8491
H -1.0583 -0.7997 -1.6447
C 1.6367 1.4167 -1.1981
H 2.1550 2.1712 -1.7676
Cl 2.0543 -2.3093 1.8819
N -2.8843 0.0472 -1.1250
SMILES: C=CO[C@H](/C=C/N)CCl

21
C6H11NO2S
H 2.7351 -0.4436 -2.0164
H -1.8296 -1.4035 -0.2628
S -1.8315 0.9577 -0.6114
N 0.0359 -1.6259 3.0921
C -1.8108 -0.7562 -1.1368
C 2.3261 0.5365 -2.2099
H 2.7258 1.1250 -3.0186
H 0.9663 -1.3174 1.2516
H -0.9190 -0.9246 -1.7351
H 0.0004 1.9867 0.4209
C 0.2480 -0.8900 1.9370
C -0.2088 0.9185 0.2974
H -2.7068 -0.8957 -1.7352
H -0.4326 -1.1385 3.8377
C 1.3336 1.0301 -1.4790
C -0.3991 0.2324 1.6032
H 0.8327 -2.1434 3.4184
O 0.8046 0.3007 -0.4429
O -1.6205 1.7824 -1.8297
H 0.8723 1.9913 -1.6559
H -1.1224 0.6776 2.2756
SMILES: C=CO[C@H](/C=C/N)[S@](C)=O